**Computed reaction energies (isolated molecules, 298.15 K, ±3 kJ/mol)**

| reaction | type | heat of reaction (kJ/mol) | Gibbs energy of reaction (kJ/mol) |
| --- | --- | --- | --- |
| CC(=O)CCC(C)OC(=O)CBr + chlorine (ClCl) → CC(=O)CCC(C)(Cl)OC(=O)CBr + hydrogen chloride (Cl) | chlorination of a saturated carbon | -114.1 | -106.7 |
| CC(=O)CCC(C)OC(=O)CBr + methane (C) → CC(=O)CCC(C)OC=O + bromoethane (CCBr) | exchange of groups with methane | 28.4 | 19.5 |
| CC(=O)CCC(C)OC(=O)CBr + hydroxylamine (NO) → CC(CCC(C)OC(=O)CBr)=NO + water (O) | oxime formation | -40.6 | -31.0 |
| CC(=O)CCC(C)OC(=O)CBr + water (O) → CC(CCC(C)(O)O)OC(=O)CBr | hydration of the carbonyl group | -11.6 | 38.3 |
| CC(=O)CCC(C)OC(=O)CBr + chlorine (ClCl) → CC(=O)C(Cl)CC(C)OC(=O)CBr + hydrogen chloride (Cl) | chlorination of a saturated carbon | -115.7 | -112.3 |
| CC(=O)CCC(C)OC(=O)CBr + ammonia (N) → CC(=O)CCC(C)OC(=O)CN + hydrogen bromide (Br) | exchange of bromine for amino | 7.7 | 6.3 |
| CC(=O)CCC(C)OC(=O)CBr + hydrogen cyanide (C#N) → CC(CCC(C)(O)C#N)OC(=O)CBr | addition of hydrogen cyanide to the carbonyl group | -40.2 | 9.2 |
| CC(=O)CCC(C)OC(=O)CBr + methylamine (CN) → CN=C(C)CCC(C)OC(=O)CBr + water (O) | imine formation with methylamine | 1.0 | 7.1 |